# Computed conformers (gas phase, atoms numbered as in the SMILES, hydrogens last, ±0.1 kcal/mol)

## CC(=O)N[C@@H]1CC[C@H](/C=N\c2ccnc3[nH]cnc23)C1

{"conformer": "1", "shape": "C1-C2-N4-C5 -179°; C2-N4-C5-C6 -153°; C7-C8-C9-N10 123°; C9-N10-C11-C12 -123°", "energy_above_the_lowest_kcal_per_mol": 0.00}
{"conformer": "2", "shape": "C1-C2-N4-C5 179°; C2-N4-C5-C6 -81°; C7-C8-C9-N10 122°; C9-N10-C11-C12 -121°", "energy_above_the_lowest_kcal_per_mol": 0.22}
{"conformer": "3", "shape": "C1-C2-N4-C5 -180°; C2-N4-C5-C6 -160°; C7-C8-C9-N10 125°; C9-N10-C11-C12 121°", "energy_above_the_lowest_kcal_per_mol": 0.27}
{"conformer": "4", "shape": "C1-C2-N4-C5 179°; C2-N4-C5-C6 -174°; C7-C8-C9-N10 118°; C9-N10-C11-C12 119°", "energy_above_the_lowest_kcal_per_mol": 0.44}
{"conformer": "5", "shape": "C1-C2-N4-C5 178°; C2-N4-C5-C6 -83°; C7-C8-C9-N10 122°; C9-N10-C11-C12 123°", "energy_above_the_lowest_kcal_per_mol": 0.67}

## C=C(C)/C(=C/[SiH3])C1CC1

{"conformer": "1", "shape": "C1-C2-C4-C5 175°; C2-C4-C7-C8 -139°", "energy_above_the_lowest_kcal_per_mol": 0.00}
{"conformer": "2", "shape": "C1-C2-C4-C5 -47°; C2-C4-C7-C8 -54°", "energy_above_the_lowest_kcal_per_mol": 1.79}

## C=C(C)/C(=C\[SiH3])C1CC1

{"conformer": "1", "shape": "C1-C2-C4-C5 -56°; C2-C4-C7-C8 170°", "energy_above_the_lowest_kcal_per_mol": 0.00}
{"conformer": "2", "shape": "C1-C2-C4-C5 50°; C2-C4-C7-C8 143°", "energy_above_the_lowest_kcal_per_mol": 0.63}